## Bond lengths and angles (calculated, isolated molecules, atoms numbered as in the SMILES, hydrogens last)

### NCOc1cc2cc(C=O)nnc2[nH]1

bond: length (Å)
N1-C2: 1.414
C2-O3: 1.456
O3-C4: 1.330
C4:C5: 1.376
C5:C6: 1.429
C6:C7: 1.380
C7:C8: 1.396
C8-C9: 1.483
C9=O10: 1.210
C8:N11: 1.341
N11:N12: 1.330
N12:C13: 1.319
C13:N14: 1.370
N14:C4: 1.371
C13:C6: 1.421

angle: value (degrees)
N1-C2-O3: 115.3
C2-O3-C4: 114.9
O3-C4-C5: 132.9
O3-C4-N14: 116.2
C5-C4-N14: 110.9
C4-C5-C6: 105.6
C5-C6-C7: 137.8
C5-C6-C13: 107.4
C7-C6-C13: 114.8
C6-C7-C8: 115.6
C7-C8-C9: 120.6
C7-C8-N11: 125.7
C9-C8-N11: 113.6
C8-C9-O10: 123.4

### O=C(O)C/C=C\c1cccc(CO)c1

bond: length (Å)
O1=C2: 1.207
C2-O3: 1.344
C2-C4: 1.506
C4-C5: 1.508
C5=C6: 1.340
C6-C7: 1.472
C7:C8: 1.399
C8:C9: 1.388
C9:C10: 1.394
C10:C11: 1.390
C11-C12: 1.506
C12-O13: 1.418
C11:C14: 1.392
C14:C7: 1.392

angle: value (degrees)
O1-C2-O3: 122.2
O1-C2-C4: 125.8
O3-C2-C4: 112.0
C2-C4-C5: 112.9
C4-C5-C6: 125.1
C5-C6-C7: 125.0
C6-C7-C8: 121.3
C6-C7-C14: 120.2
C8-C7-C14: 118.5
C7-C8-C9: 120.1
C8-C9-C10: 120.5
C9-C10-C11: 120.1
C10-C11-C12: 122.8
C10-C11-C14: 118.8

### CC(=O)N[C@H]1CCN(C(C)=O)C1

bond: length (Å)
C1-C2: 1.508
C2=O3: 1.219
C2-N4: 1.360
N4-C5: 1.442
C5-C6: 1.523
C6-C7: 1.525
C7-N8: 1.461
N8-C9: 1.356
C9-C10: 1.509
C9=O11: 1.222
N8-C12: 1.455
C12-C5: 1.531

angle: value (degrees)
C1-C2-O3: 122.5
C1-C2-N4: 116.0
O3-C2-N4: 121.6
C2-N4-C5: 121.1
N4-C5-C6: 112.7
N4-C5-C12: 114.4
C6-C5-C12: 102.9
C5-C6-C7: 103.1
C6-C7-N8: 103.1
C7-N8-C9: 120.1
C7-N8-C12: 112.9
C9-N8-C12: 126.9
N8-C9-C10: 116.3
N8-C9-O11: 121.1

### C=CNC(=O)Nc1ccco1

bond: length (Å)
C1=C2: 1.333
C2-N3: 1.391
N3-C4: 1.368
C4=O5: 1.212
C4-N6: 1.391
N6-C7: 1.385
C7:C8: 1.357
C8:C9: 1.431
C9:C10: 1.355
C10:O11: 1.357
O11:C7: 1.369

angle: value (degrees)
C1-C2-N3: 123.9
C2-N3-C4: 121.6
N3-C4-O5: 124.2
N3-C4-N6: 114.5
O5-C4-N6: 121.3
C4-N6-C7: 124.4
N6-C7-C8: 132.1
N6-C7-O11: 117.6
C8-C7-O11: 110.3
C7-C8-C9: 106.3
C8-C9-C10: 106.0
C9-C10-O11: 110.9
C10-O11-C7: 106.5

### CP(C)C/N=C/CN

bond: length (Å)
C1-P2: 1.835
P2-C3: 1.835
P2-C4: 1.855
C4-N5: 1.446
N5=C6: 1.268
C6-C7: 1.505
C7-N8: 1.449

angle: value (degrees)
C1-P2-C3: 99.5
C1-P2-C4: 99.9
C3-P2-C4: 99.8
P2-C4-N5: 113.9
C4-N5-C6: 117.4
N5-C6-C7: 122.1
C6-C7-N8: 116.6

### C=CC[C@H](N)C1CC1

bond: length (Å)
C1=C2: 1.333
C2-C3: 1.496
C3-C4: 1.529
C4-N5: 1.463
C4-C6: 1.502
C6-C7: 1.502
C7-C8: 1.506
C8-C6: 1.498

angle: value (degrees)
C1-C2-C3: 124.3
C2-C3-C4: 113.1
C3-C4-N5: 109.6
C3-C4-C6: 110.9
N5-C4-C6: 108.7
C4-C6-C7: 118.8
C4-C6-C8: 119.2
C7-C6-C8: 60.2
C6-C7-C8: 59.7
C7-C8-C6: 60.0